Geometry, calculated (isolated molecules, Å, at the energy minimum)

24
C8H15N
H -2.309 -1.536 1.660
H 1.839 -0.512 -2.126
H -3.346 0.566 0.741
C 0.142 1.418 -0.895
H 0.899 -1.034 2.056
H 0.997 1.565 -1.540
H -1.627 -1.899 0.011
H -0.817 2.994 -1.737
C 1.098 -0.755 -0.095
H -1.073 0.600 1.729
H 0.618 -1.715 -0.314
H -2.639 0.177 -0.896
H 2.399 -1.674 1.382
H 2.190 0.072 1.579
C 1.680 -0.856 1.317
C -2.548 0.105 0.178
H 2.920 -1.396 -1.048
H 2.779 0.351 -0.901
H -1.634 2.292 -0.464
C -1.931 -1.149 0.726
C 0.028 0.309 -0.147
C -1.150 0.135 0.752
N -0.733 2.505 -0.862
C 2.219 -0.563 -1.106

Structure: CC(C)/C(=C/N)C1CC1